Calculated tautomers (gas phase, 298.15 K, ±0.4 to 0.8 kcal/mol)

tautomer A,tautomer B,ΔH (A to B) (kcal/mol),ΔG (A to B) (kcal/mol),B at equilibrium (%)
[O-][N+](O)=C=Cc1ccccc1,O=[N+]([O-])C=Cc1ccccc1,-37.9,-37.2,>99
CC(C)(C)C(N)C(O)=NCc1ccccc1,CC(C)(C)C(N)C(=O)NCc1ccccc1,-14.5,-14.3,>99
CC(C)(C)C(N)=C(O)NCc1ccccc1,CC(C)(C)C(N)C(=O)NCc1ccccc1,-29.3,-28.7,>99
CC(C)(C)C(=N)C(O)NCc1ccccc1,CC(C)(C)C(N)C(=O)NCc1ccccc1,-21.2,-21.0,>99
C=C(O)c1cccc(NC(O)=CCO)c1,CC(=O)c1cccc(NC(=O)CCO)c1,-36.1,-36.6,>99
CC(=O)c1cccc(NC(O)=CCO)c1,CC(=O)c1cccc(NC(=O)CCO)c1,-23.4,-23.4,>99
C=C(O)c1cccc(NC(=O)CCO)c1,CC(=O)c1cccc(NC(=O)CCO)c1,-12.4,-12.8,>99
C=C(O)c1cccc(N=C(O)CCO)c1,CC(=O)c1cccc(NC(=O)CCO)c1,-22.9,-23.5,>99
C=C(O)Oc1cccc2cc(N(C)C)[nH]c12,CC(=O)Oc1cccc2cc(N(C)C)[nH]c12,-24.0,-24.5,>99
COC(=O)c1nc2c([nH]1)CC(=N)C=C2,COC(=O)c1nc2ccc(N)cc2[nH]1,-20.1,-19.7,>99
COC(=O)C1N=C2C=CC(=N)C=C2N1,COC(=O)c1nc2ccc(N)cc2[nH]1,-34.5,-34.5,>99
COC(=O)c1nc2c([nH]1)C=CC(=N)C2,COC(=O)c1nc2ccc(N)cc2[nH]1,-20.2,-19.8,>99
COC(O)=C1N=C2C=CC(=N)CC2=N1,COC(=O)c1nc2ccc(N)cc2[nH]1,-40.5,-40.7,>99
CN(CO)C(O)=CF,CN(CO)C(=O)CF,-23.3,-23.5,>99
CCC=CN=C(C)O,CCC=CNC(C)=O,-11.7,-11.9,>99
CCCC=NC(C)=O,CCC=CNC(C)=O,-6.5,-6.5,>99
C=C(O)N=CCCC,CCC=CNC(C)=O,-21.5,-22.4,>99
NN=C1C=C(F)C=CC1[N+](=O)[O-],NNc1cc(F)ccc1[N+](=O)[O-],-20.6,-21.1,>99
NN=C1C=C(F)C=CC1=[N+]([O-])O,NNc1cc(F)ccc1[N+](=O)[O-],-15.8,-16.8,>99
N=NC1=CC(F)=CCC1=[N+]([O-])O,NNc1cc(F)ccc1[N+](=O)[O-],-39.6,-39.6,>99
N=NC1=CC(F)=CCC1[N+](=O)[O-],NNc1cc(F)ccc1[N+](=O)[O-],-27.3,-27.6,>99
CN(C(O)=C1COSC1Cl)C(N)(NO)c1nnsn1,CN(C(=O)C1COSC1Cl)C(N)(NO)c1nnsn1,-18.0,-17.9,>99
CC(N)C(O)=NCC1CC1,CC(N)C(=O)NCC1CC1,-13.7,-14.0,>99
CC(=N)C(O)NCC1CC1,CC(N)C(=O)NCC1CC1,-21.3,-21.2,>99
C=C(N)C(O)NCC1CC1,CC(N)C(=O)NCC1CC1,-26.6,-26.6,>99
CC(N)=C(O)NCC1CC1,CC(N)C(=O)NCC1CC1,-25.3,-25.2,>99
O=C(NC=[N+]([O-])O)OCCO,O=C(NC[N+](=O)[O-])OCCO,-12.0,-11.8,>99
O=[N+]([O-])CN=C(O)OCCO,O=C(NC[N+](=O)[O-])OCCO,-18.7,-19.1,>99
[O-][N+](O)=CN=C(O)OCCO,O=C(NC[N+](=O)[O-])OCCO,-22.8,-23.6,>99